**Bond dissociation enthalpies (calculated, isolated molecules, 298.15 K, some bonds left out, ±0.5 kcal/mol)**

**O=C(NC(Br)CO)c1ccccc1**

bond: radicals formed; bond dissociation enthalpy (kcal/mol)
C-H: O=C(NC(Br)CO)c1c[c]ccc1 + hydrogen atom ([H]); 113.0
C-H: O=C(NC(Br)CO)c1cc[c]cc1 + hydrogen atom ([H]); 113.0
C-H: O=C(NC(Br)CO)c1[c]cccc1 + hydrogen atom ([H]); 111.1
N-H: O=C([N]C(Br)CO)c1ccccc1 + hydrogen atom ([H]); 108.6
O-H: [O]CC(Br)NC(=O)c1ccccc1 + hydrogen atom ([H]); 108.4
C-C: O=[C]NC(Br)CO + phenyl radical ([c]1ccccc1); 103.1
C-N: [NH]C(=O)c1ccccc1 + OC[CH]Br; 98.1
C-N: O=[C]c1ccccc1 + [NH]C(Br)CO; 97.2
C-H: O=C(N[C](Br)CO)c1ccccc1 + hydrogen atom ([H]); 96.5
C-C: O=C(N[CH]Br)c1ccccc1 + [CH2]O; 86.9
C-Br: O=C(N[CH]CO)c1ccccc1 + bromine atom ([Br]); 66.5

**CS(=O)C=C[N+](=O)[O-]**

C-H: CS(=O)C=[C][N+](=O)[O-] + hydrogen atom ([H]); 115.9
C-H: CS(=O)[C]=C[N+](=O)[O-] + hydrogen atom ([H]); 112.0
C-H: [CH2]S(=O)C=C[N+](=O)[O-] + hydrogen atom ([H]); 102.7
C-N: [CH]=CS(C)=O + O=[N+][O-]; 68.1
C-S: C[S]=O + [CH]=C[N+](=O)[O-]; 64.6
C-S: methyl radical ([CH3]) + O=[S]C=C[N+](=O)[O-]; 51.5